Electron affinities of radicals, calculated (isolated molecules, 298.15 K, ±1.9 kJ/mol)

radical	anion	electron affinity (kJ/mol)
N#Cc1ccc([NH])o1	N#Cc1ccc([NH-])o1	212.5
CC(N=O)C([O])=O	CC(N=O)C(=O)[O-]	382.8